**Tautomeric equilibria, calculated (isolated molecules, 298.15 K, from a machine-learned potential, ±0.7 kcal/mol)**

| tautomer A | tautomer B | ΔH (A to B) (kcal/mol) | ΔG (A to B) (kcal/mol) |
| --- | --- | --- | --- |
| C=Cc1ccc2c(c1)NC(=C(C)C)C=C2 | C=Cc1ccc2ccc(C(C)C)nc2c1 | -15.1 | -14.1 |